Interaction energies of COCC(C)=O and OC=O, O···H, calculated (gas phase, molecules kept rigid in the shapes that they have in contact, zero with the same shapes far apart, ±0.004 eV)

distance (Å)  interaction energy (eV)
1.35          -0.134
1.55          -0.423
1.75          -0.483
1.95          -0.452
2.15          -0.390
2.45          -0.295
2.75          -0.218
3.25          -0.134
3.75          -0.086
4.75          -0.040
5.75          -0.021
7.75          -0.008